# Effects of one substituent (calculated, isolated molecules, 298.15 K, ±0.02 eV)

## Bond dissociation enthalpy

substituent	molecule	product	bond dissociation enthalpy (eV)
fluoro	CN(C)COCF	[CH2]N(C)C + [O]CF	3.451
tert-butyl	CN(C)COCC(C)(C)C	[CH2]N(C)C + CC(C)(C)C[O]	3.514
H	COCN(C)C	C[O] + [CH2]N(C)C	3.522
carbamoyl	CN(C)COCC(N)=O	[CH2]N(C)C + NC(=O)C[O]	3.530
mercapto	CN(C)COCS	[CH2]N(C)C + [O]CS	3.536
hydroxy	CN(C)COCO	[CH2]N(C)C + [O]CO	3.541
hydroxymethyl	CN(C)COCCO	[CH2]N(C)C + [O]CCO	3.557
bromo	CN(C)COCBr	[CH2]N(C)C + [O]CBr	3.573

## Hydrolysis of the C(=O)-O bond with O

substituent	molecule	product	reaction enthalpy (eV)
carboxy	CC(C)(C)COC(=O)C(O)C(=O)O	CC(C)(C)CO + O=C(O)C(O)C(=O)O	0.181
benzyl	CC(C)(C)COC(=O)C(O)Cc1ccccc1	CC(C)(C)CO + O=C(O)C(O)Cc1ccccc1	0.248
vinyl	C=CC(O)C(=O)OCC(C)(C)C	C=CC(O)C(=O)O + CC(C)(C)CO	0.248
methoxy	COC(O)C(=O)OCC(C)(C)C	CC(C)(C)CO + COC(O)C(=O)O	0.253
fluoro	CC(C)(C)COC(=O)C(O)F	CC(C)(C)CO + O=C(O)C(O)F	0.265
mercapto	CC(C)(C)COC(=O)C(O)S	CC(C)(C)CO + O=C(O)C(O)S	0.270
ethynyl	C#CC(O)C(=O)OCC(C)(C)C	C#CC(O)C(=O)O + CC(C)(C)CO	0.273
chloro	CC(C)(C)COC(=O)C(O)Cl	CC(C)(C)CO + O=C(O)C(O)Cl	0.284